Bond dissociation enthalpy by substituent (calculated, isolated molecules, 298.15 K, ±2 kJ/mol):

substituent: molecule; product; bond dissociation enthalpy (kJ/mol)
- dihydroxyboryl: OB(O)CBc1ccncc1; OB(O)[CH]Bc1ccncc1 + [H]; 394
- isopropenyl: C=C(C)CBc1ccncc1; C=C(C)[CH]Bc1ccncc1 + [H]; 335
- chloromethyl: ClCCBc1ccncc1; ClC[CH]Bc1ccncc1 + [H]; 381
- tert-butyl: CC(C)(C)CBc1ccncc1; CC(C)(C)[CH]Bc1ccncc1 + [H]; 378
- 4-aminophenyl: Nc1ccc(CBc2ccncc2)cc1; Nc1ccc([CH]Bc2ccncc2)cc1 + [H]; 325
- nitro: O=[N+]([O-])CBc1ccncc1; O=[N+]([O-])[CH]Bc1ccncc1 + [H]; 393